# Reaction enthalpies from bond strengths, calculated (gas phase, 298.15 K, bond dissociation enthalpies in kcal/mol, ±0.5 kcal/mol)

FC(F)C1CCOCC1 + BrBr -> BrC1CCOCC1 + FC(F)Br: ΔH -0.3 kcal/mol
  broken: C-C in FC(F)C1CCOCC1 95.4, Br-Br in BrBr 46.0
  formed: C-Br in BrC1CCOCC1 71.7, C-Br in FC(F)Br 70.0